Conformers of N[C@H]1O[C@@H](/C=N/O)CS1 (computed, gas phase, atoms numbered as in the SMILES, hydrogens last, ±0.4 kJ/mol)

| conformer | shape | ΔE (kJ/mol) |
| --- | --- | --- |
| 1 | H10-N1-C2-O3 65°; O3-C4-C5-N6 -131°; C5-N6-O7-H15 -179° | 0.00 |
| 2 | H10-N1-C2-O3 64°; O3-C4-C5-N6 131°; C5-N6-O7-H15 179° | 2.83 |
| 3 | H10-N1-C2-O3 -68°; O3-C4-C5-N6 138°; C5-N6-O7-H15 179° | 6.00 |
| 4 | H10-N1-C2-O3 161°; O3-C4-C5-N6 -132°; C5-N6-O7-H15 -179° | 7.54 |
| 5 | H10-N1-C2-O3 68°; O3-C4-C5-N6 13°; C5-N6-O7-H15 179° | 8.46 |